## Reaction enthalpies from bond strengths (computed, gas phase, 298.15 K, bond dissociation enthalpies in kJ/mol, from a machine-learned potential, ±2 kJ/mol)

C#Cc1ccc(S)cn1 + OO (hydrogen peroxide) → Oc1ccc(S)cn1 + C#CO (hydroxyacetylene): ΔH -224.3 kJ/mol
  broken: C-C in C#Cc1ccc(S)cn1 560.6, O-O in OO (hydrogen peroxide) 209.5
  formed: C-O in Oc1ccc(S)cn1 482.1, C-O in C#CO (hydroxyacetylene) 512.3